## Conformers of CCc1c(CN)cc2c(C(=O)NCN)cccc2c1Cl (computed, gas phase, atoms numbered as in the SMILES, hydrogens last, machine-learned potential, ±0.4 kJ/mol)

conformer: shape | energy above the lowest (kJ/mol)
1: C1-C2-C3-C4 92°; C3-C4-C5-N6 74°; C4-C5-N6-H28 177°; C8-C9-C10-O11 42°; C9-C10-N12-C13 179° | 0.0
2: C1-C2-C3-C4 92°; C3-C4-C5-N6 74°; C4-C5-N6-H28 177°; C8-C9-C10-O11 -44°; C9-C10-N12-C13 179° | 1.0
3: C1-C2-C3-C4 93°; C3-C4-C5-N6 -177°; C4-C5-N6-H28 58°; C8-C9-C10-O11 44°; C9-C10-N12-C13 -179° | 2.4
4: C1-C2-C3-C4 91°; C3-C4-C5-N6 83°; C4-C5-N6-H28 58°; C8-C9-C10-O11 42°; C9-C10-N12-C13 180° | 2.6
5: C1-C2-C3-C4 92°; C3-C4-C5-N6 74°; C4-C5-N6-H28 60°; C8-C9-C10-O11 44°; C9-C10-N12-C13 -180° | 8.5